Calculated heats of reaction (isolated molecules, 298.15 K, from a machine-learned potential, ±3 kJ/mol)

{"reaction": "N#Cc1ccc(N)[nH]1 + C → C#N + Cc1ccc(N)[nH]1", "reaction_enthalpy_kj_per_mol": 41.6}
{"reaction": "N#Cc1ccc(N)[nH]1 + O[N+](=O)[O-] → N#Cc1cc([N+](=O)[O-])c(N)[nH]1 + O", "reaction_enthalpy_kj_per_mol": -138.6}
{"reaction": "N#Cc1ccc(N)[nH]1 + O[N+](=O)[O-] → N#Cc1[nH]c(N)cc1[N+](=O)[O-] + O", "reaction_enthalpy_kj_per_mol": -108.4}
{"reaction": "N#Cc1ccc(N)[nH]1 + ClCl → N#Cc1[nH]c(N)cc1Cl + Cl", "reaction_enthalpy_kj_per_mol": -109.2}
{"reaction": "N#Cc1ccc(O)[nH]1 + ClCl → N#Cc1[nH]c(O)cc1Cl + Cl", "reaction_enthalpy_kj_per_mol": -108.2}
{"reaction": "N#Cc1ccc(O)[nH]1 + O[N+](=O)[O-] → N#Cc1cc([N+](=O)[O-])c(O)[nH]1 + O", "reaction_enthalpy_kj_per_mol": -144.3}
{"reaction": "N#Cc1ccc(O)[nH]1 + O[N+](=O)[O-] → N#Cc1[nH]c(O)cc1[N+](=O)[O-] + O", "reaction_enthalpy_kj_per_mol": -106.3}
{"reaction": "N#Cc1ccc(O)[nH]1 + ClCl → N#Cc1cc(Cl)c(O)[nH]1 + Cl", "reaction_enthalpy_kj_per_mol": -112.1}
{"reaction": "NCc1ccc(N)[nH]1 + O[N+](=O)[O-] → NCc1cc([N+](=O)[O-])c(N)[nH]1 + O", "reaction_enthalpy_kj_per_mol": -155.6}
{"reaction": "NCc1ccc(N)[nH]1 + ClCl → NCc1[nH]c(N)cc1Cl + Cl", "reaction_enthalpy_kj_per_mol": -119.2}
{"reaction": "NCc1ccc(N)[nH]1 + ClCl → Nc1ccc(C(N)Cl)[nH]1 + Cl", "reaction_enthalpy_kj_per_mol": -144.7}
{"reaction": "NCc1ccc(N)[nH]1 + C → CN + Cc1ccc(N)[nH]1", "reaction_enthalpy_kj_per_mol": 23.4}